Computed positions (pm), relaxed molecules. Atoms in the order of the SMILES, hydrogens last

atom x y z
C1 -271.2 82.3 95.1
C2 -187.8 23.6 180.3
O3 -73.9 -46.6 150.7
C4 -33.1 -49.5 18.8
Br5 -140.8 -178.8 -86.5
C6 107.1 -99.3 17.2
C7 208.5 -56.2 -57.5
C8 205.9 53.3 -159.2
F9 279.6 19.2 -265.4
F10 258.2 166.5 -110.0
F11 83.5 82.7 -204.0
H12 -356.0 135.0 135.7
H13 -260.4 78.3 -12.1
H14 -202.1 25.4 287.2
H15 -48.6 45.6 -30.6
H16 125.0 -180.0 86.9
H17 305.9 -101.6 -46.7

SMILES: C=CO[C@H](Br)/C=C\C(F)(F)F

---

atom x y z
C1 142.2 27.9 -294.1
S2 167.2 206.0 -284.1
C3 147.9 242.8 -114.3
O4 239.5 332.9 -70.2
C5 57.0 197.6 -25.4
C6 -66.1 123.9 -55.7
O7 -105.1 101.3 -169.4
C8 -142.6 73.6 63.1
Si9 -85.2 -99.5 113.9
C10 93.2 -93.0 168.9
C11 -103.1 -213.6 -32.4
C12 -193.2 -156.3 255.2
H13 196.7 -4.1 -382.5
H14 36.5 5.2 -302.7
H15 184.6 -19.7 -206.1
H16 311.9 335.6 -133.7
H17 74.3 226.3 77.5
H18 -248.0 66.7 36.0
H19 -131.7 140.3 148.9
H20 106.5 -24.7 252.9
H21 127.0 -191.8 200.7
H22 158.5 -59.6 88.2
H23 -42.1 -179.7 -116.2
H24 -206.5 -217.3 -66.8
H25 -72.2 -315.1 -6.6
H26 -185.5 -89.0 340.5
H27 -298.0 -160.7 225.3
H28 -163.9 -255.9 288.7

SMILES: CS/C(O)=C\C(=O)C[Si](C)(C)C

---

atom x y z
C1 4.2 206.5 142.5
C2 49.7 62.3 120.5
C3 176.1 62.8 35.1
C4 78.8 -2.7 255.6
C5 -64.9 -13.8 53.2
C6 -96.8 17.4 -92.4
C7 -74.5 -109.2 -128.1
O8 -80.4 -183.6 -243.4
C9 -114.7 -118.0 -356.4
F10 -115.9 -205.7 -454.8
F11 -235.2 -62.1 -347.9
F12 -28.2 -21.4 -386.7
C13 -38.7 -161.7 6.9
H14 -86.0 210.1 203.7
H15 81.8 263.9 193.2
H16 -17.2 255.7 47.5
H17 158.4 109.3 -61.8
H18 213.8 -38.1 17.7
H19 254.7 118.9 85.7
H20 156.1 52.6 309.0
H21 113.7 -105.4 243.1
H22 -10.7 -4.8 318.0
H23 -153.0 -8.1 117.7
H24 -127.6 106.6 -144.5
H25 63.7 -196.4 17.9
H26 -107.3 -235.5 48.4

SMILES: CC(C)(C)[C@H]1C=C(OC(F)(F)F)C1

---

atom x y z
O1 198.0 -219.1 -2.3
C2 280.0 -122.3 60.9
C3 206.3 8.9 86.8
C4 89.8 -11.5 178.4
C5 -40.9 -3.6 149.0
C6 -103.4 29.3 19.5
C7 -55.8 -17.6 -103.4
C8 -120.2 17.5 -221.6
C9 -232.8 99.0 -220.4
C10 -279.4 142.8 -97.8
F11 -388.9 220.7 -94.2
C12 -218.1 109.3 21.4
H13 122.8 -235.5 55.3
H14 363.7 -105.5 -6.6
H15 319.9 -161.5 155.0
H16 276.8 77.9 133.9
H17 174.9 52.8 -7.6
H18 115.1 -34.7 281.4
H19 -110.6 -16.9 230.9
H20 29.4 -83.7 -106.6
H21 -82.6 -19.9 -315.8
H22 -284.4 127.2 -310.8
H23 -259.1 146.1 114.4

SMILES: OCC/C=C\c1cccc(F)c1

---

atom x y z
C1 282.8 121.5 -245.3
C2 162.0 62.4 -188.5
C3 61.8 13.7 -142.0
C4 -57.4 -44.8 -82.4
C5 -37.2 -132.8 39.7
C6 -110.9 -56.7 122.8
Si7 -156.4 -73.7 301.3
C8 -140.4 46.6 14.4
H9 371.1 66.0 -214.3
H10 294.4 224.6 -212.5
H11 278.8 120.9 -354.1
H12 -119.3 -91.1 -159.4
H13 18.3 -224.8 52.8
H14 -302.7 -87.5 316.2
H15 -113.9 45.9 376.9
H16 -90.0 -193.2 356.7
H17 -245.2 58.7 -12.8
H18 -95.3 144.3 30.6

SMILES: CC#C[C@H]1C=C([SiH3])C1

---

atom x y z
C1 227.3 269.8 149.4
C2 152.3 175.8 92.1
C3 129.3 164.4 -55.5
C4 -16.8 178.4 -90.8
C5 -74.5 107.7 -209.4
C6 -113.9 63.9 -70.0
C7 -67.9 -66.1 -18.9
C8 -137.0 -141.3 67.2
C9 -89.6 -272.8 115.8
C10 -81.5 -389.5 27.1
O11 36.1 -318.1 66.0
H12 240.0 274.4 256.5
H13 278.4 344.4 89.9
H14 101.9 102.3 153.9
H15 186.9 241.2 -107.7
H16 166.2 67.9 -91.0
H17 -58.3 275.9 -68.8
H18 -8.7 41.3 -263.8
H19 -148.7 157.9 -269.6
H20 -213.0 92.7 -37.6
H21 27.9 -103.7 -53.2
H22 -232.8 -107.7 105.3
H23 -104.1 -292.5 221.5
H24 -109.9 -376.8 -76.6
H25 -89.9 -489.3 68.0

SMILES: C=CC[C@H]1C[C@H]1/C=C/[C@H]1CO1

---

atom x y z
C1 -247.9 75.1 -304.3
C2 -233.3 68.3 -172.0
C3 -138.7 -19.9 -100.2
C4 -25.1 -87.6 -169.8
C5 3.8 27.4 -76.7
C6 70.5 6.5 54.0
C7 53.8 -110.7 128.2
C8 116.5 -127.8 251.0
C9 196.8 -26.1 299.1
F10 258.2 -42.2 417.7
C11 216.1 91.4 229.1
C12 152.3 106.7 106.4
H13 -191.3 11.7 -371.1
H14 -317.8 144.3 -348.9
H15 -293.8 132.9 -109.1
H16 -181.0 -72.9 -15.8
H17 3.0 -186.3 -136.4
H18 -11.9 -69.9 -275.5
H19 28.5 120.9 -125.3
H20 -8.9 -190.5 90.4
H21 104.1 -218.1 308.7
H22 279.5 168.6 269.9
H23 166.6 198.2 50.5

SMILES: C=C[C@H]1C[C@@H]1c1ccc(F)cc1

---

atom x y z
C1 -146.6 -279.2 216.0
S2 -211.5 -123.7 154.8
O3 -255.0 -147.9 14.8
C4 -51.0 -37.0 148.2
O5 48.4 -104.4 77.2
C6 42.2 -84.3 -64.5
C7 72.2 58.3 -102.4
C8 -7.4 127.0 -193.1
C9 25.3 258.4 -225.5
N10 129.1 324.0 -173.4
C11 204.5 257.1 -85.5
C12 180.9 125.8 -47.5
H13 -230.6 -348.1 220.4
H14 -105.1 -264.2 315.6
H15 -70.6 -314.9 146.9
H16 -73.4 61.3 106.0
H17 -18.2 -25.6 251.6
H18 118.4 -150.7 -104.8
H19 -55.3 -114.4 -102.4
H20 -94.1 79.8 -237.2
H21 -35.4 313.8 -295.9
H22 288.2 311.7 -43.9
H23 245.1 77.1 24.7

SMILES: C[S@](=O)COCc1ccncc1